**Isomers (computed, gas phase, 298.15 K)**

**C11H12O3S (±1 kJ/mol)**

isomer	enthalpy above the lowest of these (kJ/mol)
CS(=O)(=O)C/C=C/c1cccc(C=O)c1	0
CS(=O)(=O)C/C=C\c1cccc(C=O)c1	7

**C18H17N3O3 (±4 kJ/mol)**

isomer	enthalpy above the lowest of these (kJ/mol)
C[C@]1(C(=O)OC(=O)c2ccc3ccnnc3c2)CCCC[C@@H]1C#N	0
CC(=O)c1ccccc1C(=O)Oc1nnc2c(n1)C[C@H]1CC[C@H]1C2	102
O=C(Nc1ccc(C#Cc2ccccc2)nc1)N[C@H]1CCOCO1	110

**C7H8N2O3S2 (±1 kJ/mol)**

isomer	enthalpy above the lowest of these (kJ/mol)
NS(=O)(=O)c1cccc(S)c1/C=N/O	0
NS(=O)(=O)c1cccc(S)c1/C=N\O	2

**C7H7F3O3 (±1 kJ/mol)**

isomer	enthalpy above the lowest of these (kJ/mol)
CC(=O)O[C@H](C=O)/C=C/C(F)(F)F	0
CC(=O)O[C@H](C=O)/C=C\C(F)(F)F	8

**C12H17BF3N4O2PS (±1.4 kJ/mol)**

isomer	enthalpy above the lowest of these (kJ/mol)
C[P@](CS)c1nnnc2c1N[C@]1(C(F)(F)F)CCCC[C@]21B(O)O	0
C[P@](CS)c1nnnc2c1N[C@@]1(C(F)(F)F)CCCC[C@@]21B(O)O	15
C[P@](CS)c1nnnc2c1N[C@]1(C(F)(F)F)CCCC[C@@]21B(O)O	50
C[P@](CS)c1nnnc2c1N[C@@]1(C(F)(F)F)CCCC[C@]21B(O)O	58

**C12H12FNO2 (±1.1 kJ/mol)**

isomer	enthalpy above the lowest of these (kJ/mol)
CC(=O)C/C=N\C(=O)Cc1ccc(F)cc1	0
CC(=O)C/C=N/C(=O)Cc1ccc(F)cc1	5

**C4H7N (±1 kJ/mol)**

isomer	enthalpy above the lowest of these (kJ/mol)
CCCC#N	0
C=C/C=C/N	82
C=C/C=N/C	98
C=CCN=C	130
C#CCCN	166
C#CCNC	201

**C9H18FP (±2 kJ/mol)**

isomer	enthalpy above the lowest of these (kJ/mol)
C[C@H]1CCCC[C@@]1(F)P(C)C	0
CP(C)[C@@H]1CC[C@@H](CF)CC1	10